# Bonds broken and formed, computed (gas phase, 298.15 K, bond dissociation enthalpies in kcal/mol, from a machine-learned potential, ±0.5 kcal/mol)

O=[N+]([O-])C(CO)CO + [H][H] (hydrogen) → CC(CO)[N+](=O)[O-] + O (water): ΔH -21.9 kcal/mol
  broken: C-O in O=[N+]([O-])C(CO)CO 95.5, H-H in [H][H] (hydrogen) 104.1
  formed: C-H in CC(CO)[N+](=O)[O-] 102.9, O-H in O (water) 118.6

C=CC(C)N=O + C (methane) → C=C(C)C(C)N=O + [H][H] (hydrogen): ΔH 9.5 kcal/mol
  broken: C-H in C=CC(C)N=O 106.7, C-H in C (methane) 104.7
  formed: C-C in C=C(C)C(C)N=O 97.8, H-H in [H][H] (hydrogen) 104.1

O=C(O)c1ccc(C2CC2)cc1C1CC1 + Cl (hydrogen chloride) → O=C(O)c1ccc(C2CC2)cc1C1CC1Cl + [H][H] (hydrogen): ΔH 15.2 kcal/mol
  broken: C-H in O=C(O)c1ccc(C2CC2)cc1C1CC1 108.7, Cl-H in Cl (hydrogen chloride) 103.0
  formed: C-Cl in O=C(O)c1ccc(C2CC2)cc1C1CC1Cl 92.4, H-H in [H][H] (hydrogen) 104.1

NCCN(C=O)CN + Cl (hydrogen chloride) → NCCN(C=O)CCl + N (ammonia): ΔH 0.6 kcal/mol
  broken: C-N in NCCN(C=O)CN 82.2, Cl-H in Cl (hydrogen chloride) 103.0
  formed: C-Cl in NCCN(C=O)CCl 77.4, N-H in N (ammonia) 107.2

OCCC(CCCl)C1CC1 + ClCl (chlorine) → OCCC(CCCl)C1(Cl)CC1 + Cl (hydrogen chloride): ΔH -29.3 kcal/mol
  broken: C-H in OCCC(CCCl)C1CC1 105.8, Cl-Cl in ClCl (chlorine) 57.8
  formed: C-Cl in OCCC(CCCl)C1(Cl)CC1 89.9, H-Cl in Cl (hydrogen chloride) 103.0

C=C(C=CP(C)C)c1ccc(F)cc1 + C (methane) → C=C(C)C=CP(C)C + Fc1ccccc1 (fluorobenzene): ΔH 4.6 kcal/mol
  broken: C-C in C=C(C=CP(C)C)c1ccc(F)cc1 105.3, C-H in C (methane) 104.7
  formed: C-C in C=C(C)C=CP(C)C 91.7, C-H in Fc1ccccc1 (fluorobenzene) 113.7